Distorted molecules: calculated positions (bohr) and forces (hartree/bohr, ±0.00018); atoms in the order of the SMILES, hydrogens last

CCC[C@H](C)OOC:

Energy above the relaxed shape: 0.0486 hartree

{"atoms": ["C", "C", "C", "C", "C", "O", "O", "C", "H", "H", "H", "H", "H", "H", "H", "H", "H", "H", "H", "H", "H", "H"],
 "positions": [[-5.854, -0.882, -0.353], [-3.275, 0.001, 0.434], [-1.203, -0.35, -1.73], [1.228, 0.486, -1.04], [3.167, 0.399, -3.294], [2.168, -1.262, 0.768], [4.447, -0.152, 1.992], [3.982, 0.246, 4.385], [-7.196, -0.526, 1.248], [-6.525, 0.338, -1.817], [-5.822, -2.911, -1.006], [-2.506, -1.186, 2.001], [-3.224, 1.911, 0.907], [-1.224, -2.392, -2.488], [-1.876, 0.803, -3.422], [1.335, 2.448, -0.142], [5.223, 0.977, -2.564], [2.367, 1.886, -4.748], [3.19, -1.491, -4.105], [3.395, -1.431, 5.351], [2.408, 1.797, 4.603], [5.699, 1.104, 5.144]],
 "forces": [[-0.0095, -0.0089, 0.0173], [0.0447, -0.057, -0.0186], [-0.0989, -0.021, -0.0348], [0.1018, 0.0334, 0.0054], [0.0033, 0.0522, 0.0045], [0.0039, -0.0055, 0.0303], [0.0165, -0.0169, -0.0948], [-0.0504, 0.0546, 0.0588], [0.0093, -0.0138, -0.0132], [-0.0057, 0.0026, -0.0166], [-0.005, 0.0228, 0.0096], [-0.0105, 0.014, -0.0052], [-0.0025, 0.0328, 0.0135], [0.0039, 0.0281, 0.0159], [0.0091, -0.012, 0.0189], [-0.0086, -0.0229, -0.0124], [-0.0488, -0.0124, -0.0193], [0.0245, -0.0301, 0.0226], [0.0007, 0.0021, -0.0008], [-0.0007, -0.0098, 0.0129], [0.0226, -0.026, 0.0028], [0.0004, -0.0062, 0.0029]]}

N#CC/C(=N\O)C(F)F:

Energy above the relaxed shape: 0.0271 hartree

{"atoms": ["N", "C", "C", "C", "N", "O", "C", "F", "F", "H", "H", "H", "H"],
 "positions": [[-4.352, 2.972, -1.879], [-2.84, 1.512, -1.796], [-1.084, -0.424, -1.903], [0.449, -0.305, 0.546], [-0.053, -0.933, 2.778], [-2.495, -1.854, 2.629], [3.295, 0.666, 0.335], [4.72, -0.687, -1.289], [3.244, 2.937, -0.703], [-1.867, -2.29, -1.982], [0.203, -0.046, -3.503], [-2.861, -2.258, 4.401], [4.129, 0.871, 2.19]],
 "forces": [[-0.0753, 0.0787, -0.0007], [0.0228, -0.0414, -0.0055], [0.0593, -0.022, 0.0199], [0.0939, 0.0195, -0.0331], [-0.0203, -0.0079, -0.0096], [-0.023, -0.0143, 0.046], [-0.0389, -0.0085, 0.0011], [-0.0019, -0.0168, 0.0074], [-0.0055, 0.0355, -0.0111], [-0.0101, -0.0069, -0.0067], [-0.0042, -0.0073, 0.008], [-0.0022, 0.0024, -0.019], [0.0054, -0.0111, 0.0033]]}